Geometry, computed (isolated molecules, Å, at the energy minimum)

**O=C(O)CCC(=O)CCc1ccccc1, C12H14O3**

29
O=C(O)CCC(=O)CCc1ccccc1
H 0.220 2.365 -0.244
H -0.661 -3.082 0.584
C -1.002 -0.558 -1.642
O 0.184 2.408 2.879
H -3.962 -0.415 0.007
H -0.461 -0.065 -2.439
H -2.728 0.701 -1.827
C 1.875 0.115 -0.349
H 1.817 2.786 0.293
C 0.918 2.243 0.585
H 1.112 -3.114 -1.233
C -1.112 -2.250 0.057
C -2.386 -1.820 0.408
H 0.306 0.226 1.070
H 1.275 -1.712 -2.289
O 2.253 0.738 -1.319
O -0.004 4.191 1.539
H 1.868 0.653 1.699
H -0.354 4.548 2.365
C -2.277 -0.124 -1.293
H 1.819 -1.757 0.713
C 1.216 0.781 0.831
C -0.403 -1.623 -0.969
H 3.026 -1.657 -0.584
C 1.012 -2.029 -1.281
C 0.337 2.911 1.796
C -2.971 -0.751 -0.264
C 2.009 -1.393 -0.297
H -2.923 -2.318 1.203

Rotational constants (GHz): 0.755, 0.417, 0.325

**CS(=O)(=O)N(C(=O)O)c1ccco1, C6H7NO5S**

20
CS(=O)(=O)N(C(=O)O)c1ccco1
O -1.903 1.020 2.074
N -0.571 0.366 0.022
O -1.346 2.476 -0.443
H 1.500 1.638 1.579
S -0.594 0.611 1.710
H 0.667 -3.831 -1.477
C 0.653 -2.794 -1.197
H 2.712 -2.029 -1.598
H 0.140 2.807 1.390
O 1.330 -0.696 -0.833
C 1.694 -1.929 -1.271
C -1.030 1.378 -0.814
C -0.449 -2.047 -0.677
O -1.059 0.967 -2.090
O -0.013 -0.576 2.236
H 0.542 2.142 3.003
C 0.522 1.949 1.933
H -1.367 1.726 -2.598
H -1.447 -2.385 -0.466
C 0.020 -0.794 -0.482

Rotational constants (GHz): 1.137, 0.651, 0.507

**C=C[C@H](Oc1cccnc1)[C@@H]1[C@H](C(=O)O)[C@H](S)C[C@@]1(N)CO, C15H20N2O4S**

42
C=C[C@H](Oc1cccnc1)[C@@H]1[C@H](C(=O)O)[C@H](S)C[C@@]1(N)CO
H 0.113 -0.099 -3.824
H 3.762 -0.743 2.359
H 0.461 0.865 0.744
C 0.543 -0.766 -1.561
N -3.395 3.517 -0.348
H 1.212 -3.433 -0.915
C 1.419 -1.848 0.501
C -2.867 4.334 0.571
H 1.631 0.958 -1.397
H -0.551 2.335 2.012
C -1.845 3.950 1.424
H -1.458 4.645 2.156
H -0.625 -1.828 -0.075
H -0.778 -2.279 -2.351
O -0.344 -0.950 -3.814
H -1.821 -0.797 3.790
O 3.046 -1.357 2.148
S 3.587 -3.291 -0.670
N 0.804 0.632 -1.882
C -1.329 2.661 1.339
H -2.622 -0.255 2.211
O 2.841 0.106 0.470
H 1.155 -2.530 1.307
H 0.024 1.218 -1.608
H -3.327 1.626 -1.178
C 0.197 -1.104 -0.069
H 0.372 -0.571 2.782
C 1.910 -2.614 -0.743
C -1.869 1.813 0.383
C -1.720 -0.476 2.764
H 3.365 -4.168 0.317
C 2.495 -0.919 1.004
O -1.481 0.526 0.152
H -3.282 5.332 0.619
C -2.901 2.288 -0.432
H 1.748 -2.061 -2.852
H 2.680 -0.943 -1.858
C -0.287 0.067 0.779
C 1.805 -1.594 -1.872
C -0.519 -0.350 2.204
C -0.617 -1.204 -2.456
H -1.529 -0.692 -2.130

Rotational constants (GHz): 0.459, 0.169, 0.142